Vibrations (calculated, gas phase, harmonic)

**CO/C(CC(=O)O)=N\Cc1ccc(N)cc1, C11H14N2O3**

Vibrational wavenumbers, cm⁻¹: 15, 24, 29, 56, 62, 104, 128, 162, 197, 213, 254, 279, 314, 330, 356, 402, 415, 434, 477, 481, 516, 575, 634, 644, 652, 662, 705, 728, 798, 826, 829, 845, 862, 908, 949, 950, 971, 981, 994, 1034, 1076, 1097, 1125, 1144, 1177, 1180, 1198, 1236, 1246, 1250, 1271, 1305, 1308, 1343, 1355, 1369, 1389, 1443, 1472, 1489, 1508, 1511, 1515, 1558, 1560, 1635, 1658, 1675, 1734, 1823, 3051, 3052, 3067, 3084, 3103, 3107, 3133, 3168, 3168, 3169, 3184, 3186, 3567, 3669
Zero-point energy: 6.643 eV
Entropy at 298.15 K (vibrations below 60 cm^-1 counted as 60): 531.8 J/(mol K)
Rotational constants (GHz): 0.905, 0.268, 0.242

**O=C(/C=C/[C@H](O)[C@@H]1CO1)Cc1ccccc1, C13H14O3**

Vibrational wavenumbers, cm⁻¹: 18, 20, 29, 63, 76, 101, 138, 151, 218, 248, 282, 294, 314, 357, 410, 446, 472, 481, 525, 582, 625, 635, 672, 706, 718, 762, 788, 826, 861, 867, 909, 909, 917, 934, 955, 990, 995, 1007, 1019, 1021, 1040, 1050, 1094, 1103, 1126, 1160, 1170, 1173, 1176, 1200, 1215, 1223, 1264, 1286, 1301, 1314, 1322, 1331, 1342, 1366, 1424, 1445, 1474, 1489, 1529, 1533, 1633, 1652, 1692, 1752, 3037, 3051, 3118, 3127, 3143, 3154, 3172, 3173, 3187, 3191, 3197, 3208, 3227, 3756
Zero-point energy: 6.631 eV
Entropy at 298.15 K (vibrations below 60 cm^-1 counted as 60): 518.6 J/(mol K)
Rotational constants (GHz): 0.771, 0.282, 0.242

**C=C[C@H](OC/C=C/CCl)c1ccc(Cl)cc1, C13H14Cl2O**

Vibrational wavenumbers, cm⁻¹: 6, 16, 39, 46, 65, 93, 107, 132, 190, 206, 215, 270, 289, 301, 357, 376, 380, 397, 412, 436, 507, 535, 637, 642, 688, 712, 730, 744, 800, 838, 843, 874, 885, 944, 949, 962, 975, 984, 999, 1005, 1017, 1036, 1073, 1111, 1118, 1120, 1145, 1164, 1189, 1195, 1235, 1278, 1291, 1304, 1315, 1321, 1324, 1327, 1341, 1381, 1408, 1440, 1462, 1493, 1494, 1531, 1624, 1648, 1686, 1724, 3007, 3029, 3074, 3092, 3140, 3142, 3153, 3160, 3175, 3178, 3197, 3212, 3214, 3236
Zero-point energy: 6.471 eV
Entropy at 298.15 K (vibrations below 60 cm^-1 counted as 60): 548.1 J/(mol K)
Rotational constants (GHz): 0.508, 0.220, 0.178

**NN[C@H]1CCCCc2nncnc2C1, C9H15N5**

Vibrational wavenumbers, cm⁻¹: 67, 91, 108, 124, 169, 218, 244, 264, 274, 319, 350, 402, 410, 431, 469, 490, 532, 555, 639, 650, 744, 775, 804, 823, 833, 873, 898, 933, 954, 966, 969, 1010, 1027, 1044, 1073, 1093, 1103, 1140, 1153, 1172, 1184, 1203, 1225, 1252, 1278, 1286, 1300, 1312, 1332, 1347, 1351, 1371, 1389, 1390, 1405, 1411, 1458, 1480, 1492, 1493, 1503, 1510, 1512, 1572, 1588, 1673, 2949, 3019, 3032, 3037, 3061, 3064, 3072, 3079, 3088, 3122, 3132, 3202, 3459, 3477, 3590
Zero-point energy: 6.812 eV
Entropy at 298.15 K (vibrations below 60 cm^-1 counted as 60): 453.5 J/(mol K)
Rotational constants (GHz): 1.056, 0.555, 0.405

**CCc1cc(C(=O)Nc2ccccn2)ccc1N, C14H15N3O**

Vibrational wavenumbers, cm⁻¹: 24, 36, 62, 79, 83, 124, 143, 197, 208, 229, 246, 276, 331, 341, 358, 362, 402, 416, 473, 486, 527, 547, 575, 600, 612, 627, 629, 667, 738, 756, 758, 779, 793, 801, 831, 850, 879, 908, 940, 944, 958, 982, 1000, 1009, 1015, 1062, 1068, 1094, 1096, 1116, 1135, 1166, 1185, 1206, 1258, 1269, 1295, 1308, 1317, 1327, 1339, 1356, 1364, 1415, 1458, 1472, 1495, 1502, 1506, 1521, 1544, 1564, 1628, 1629, 1645, 1652, 1673, 1734, 3016, 3042, 3083, 3120, 3125, 3169, 3177, 3186, 3188, 3193, 3217, 3258, 3570, 3628, 3675
Zero-point energy: 7.355 eV
Entropy at 298.15 K (vibrations below 60 cm^-1 counted as 60): 533.3 J/(mol K)
Rotational constants (GHz): 1.290, 0.166, 0.153

**C[Si](C)(CCCO)c1cc(/C=N/O)cc(S(N)(=O)=O)c1, C12H20N2O4SSi**

Vibrational wavenumbers, cm⁻¹: 14, 15, 35, 48, 64, 77, 87, 92, 103, 118, 146, 149, 158, 163, 169, 178, 202, 207, 229, 243, 254, 284, 292, 310, 316, 330, 343, 385, 405, 417, 443, 472, 476, 505, 543, 557, 604, 624, 645, 670, 695, 705, 709, 725, 766, 792, 796, 843, 864, 889, 898, 907, 913, 939, 960, 975, 982, 995, 1007, 1013, 1087, 1089, 1090, 1130, 1144, 1173, 1191, 1212, 1256, 1264, 1278, 1281, 1289, 1294, 1297, 1336, 1342, 1386, 1405, 1415, 1450, 1458, 1459, 1460, 1464, 1468, 1472, 1483, 1489, 1526, 1589, 1612, 1635, 1679, 3006, 3022, 3026, 3026, 3031, 3055, 3064, 3085, 3107, 3109, 3113, 3114, 3123, 3165, 3181, 3213, 3543, 3660, 3840, 3859
Zero-point energy: 8.635 eV
Entropy at 298.15 K (vibrations below 60 cm^-1 counted as 60): 685.9 J/(mol K)
Rotational constants (GHz): 0.307, 0.192, 0.128